Effects of one substituent, computed (isolated molecules, 298.15 K, from a machine-learned potential, ±2 kJ/mol):

Bond dissociation enthalpy

| substituent | molecule | product | bond dissociation enthalpy (kJ/mol) |
| --- | --- | --- | --- |
| carboxy | N#Cc1ccc2cccc(C(=O)O)c2c1 | N#Cc1ccc2[c]ccc(C(=O)O)c2c1 + [H] | 474 |
| methoxycarbonyl | COC(=O)c1cccc2ccc(C#N)cc12 | COC(=O)c1cc[c]c2ccc(C#N)cc12 + [H] | 475 |
| acetyl | CC(=O)c1cccc2ccc(C#N)cc12 | CC(=O)c1cc[c]c2ccc(C#N)cc12 + [H] | 475 |
| formyl | N#Cc1ccc2cccc(C=O)c2c1 | N#Cc1ccc2[c]ccc(C=O)c2c1 + [H] | 475 |
| H | N#Cc1ccc2ccccc2c1 | N#Cc1ccc2[c]cccc2c1 + [H] | 475 |
| aminomethyl | N#Cc1ccc2cccc(CN)c2c1 | N#Cc1ccc2[c]ccc(CN)c2c1 + [H] | 475 |
| carbamoyl | N#Cc1ccc2cccc(C(N)=O)c2c1 | N#Cc1ccc2[c]ccc(C(N)=O)c2c1 + [H] | 475 |
| hydroxymethyl | N#Cc1ccc2cccc(CO)c2c1 | N#Cc1ccc2[c]ccc(CO)c2c1 + [H] | 475 |
| methylthio | CSc1cccc2ccc(C#N)cc12 | CSc1cc[c]c2ccc(C#N)cc12 + [H] | 475 |
| methylsulfonyl | CS(=O)(=O)c1cccc2ccc(C#N)cc12 | CS(=O)(=O)c1cc[c]c2ccc(C#N)cc12 + [H] | 475 |
| phenyl | N#Cc1ccc2cccc(-c3ccccc3)c2c1 | N#Cc1ccc2[c]ccc(-c3ccccc3)c2c1 + [H] | 475 |
| cyclopropyl | N#Cc1ccc2cccc(C3CC3)c2c1 | N#Cc1ccc2[c]ccc(C3CC3)c2c1 + [H] | 475 |
| ethyl | CCc1cccc2ccc(C#N)cc12 | CCc1cc[c]c2ccc(C#N)cc12 + [H] | 475 |
| tert-butyl | CC(C)(C)c1cccc2ccc(C#N)cc12 | CC(C)(C)c1cc[c]c2ccc(C#N)cc12 + [H] | 475 |
| isopropyl | CC(C)c1cccc2ccc(C#N)cc12 | CC(C)c1cc[c]c2ccc(C#N)cc12 + [H] | 475 |
| methyl | Cc1cccc2ccc(C#N)cc12 | Cc1cc[c]c2ccc(C#N)cc12 + [H] | 475 |
| vinyl | C=Cc1cccc2ccc(C#N)cc12 | C=Cc1cc[c]c2ccc(C#N)cc12 + [H] | 476 |
| ethynyl | C#Cc1cccc2ccc(C#N)cc12 | C#Cc1cc[c]c2ccc(C#N)cc12 + [H] | 476 |
| trifluoromethyl | N#Cc1ccc2cccc(C(F)(F)F)c2c1 | N#Cc1ccc2[c]ccc(C(F)(F)F)c2c1 + [H] | 476 |
| mercapto | N#Cc1ccc2cccc(S)c2c1 | N#Cc1ccc2[c]ccc(S)c2c1 + [H] | 476 |
| cyano | N#Cc1ccc2cccc(C#N)c2c1 | N#Cc1ccc2[c]ccc(C#N)c2c1 + [H] | 476 |
| nitro | N#Cc1ccc2cccc([N+](=O)[O-])c2c1 | N#Cc1ccc2[c]ccc([N+](=O)[O-])c2c1 + [H] | 477 |
| dimethylamino | CN(C)c1cccc2ccc(C#N)cc12 | CN(C)c1cc[c]c2ccc(C#N)cc12 + [H] | 477 |
| bromo | N#Cc1ccc2cccc(Br)c2c1 | N#Cc1ccc2[c]ccc(Br)c2c1 + [H] | 477 |
| acetoxy | CC(=O)Oc1cccc2ccc(C#N)cc12 | CC(=O)Oc1cc[c]c2ccc(C#N)cc12 + [H] | 477 |
| chloro | N#Cc1ccc2cccc(Cl)c2c1 | N#Cc1ccc2[c]ccc(Cl)c2c1 + [H] | 477 |
| acetamido | CC(=O)Nc1cccc2ccc(C#N)cc12 | CC(=O)Nc1cc[c]c2ccc(C#N)cc12 + [H] | 478 |
| methoxy | COc1cccc2ccc(C#N)cc12 | COc1cc[c]c2ccc(C#N)cc12 + [H] | 478 |
| fluoro | N#Cc1ccc2cccc(F)c2c1 | N#Cc1ccc2[c]ccc(F)c2c1 + [H] | 478 |
| amino | N#Cc1ccc2cccc(N)c2c1 | N#Cc1ccc2[c]ccc(N)c2c1 + [H] | 478 |
| hydroxy | N#Cc1ccc2cccc(O)c2c1 | N#Cc1ccc2[c]ccc(O)c2c1 + [H] | 478 |

| substituent | molecule | product | bond dissociation enthalpy (kJ/mol) |
| --- | --- | --- | --- |
| dimethylamino | CN(C)c1cncc(S)c1 | CN(C)c1[c]ncc(S)c1 + [H] | 439 |
| carbamoyl | NC(=O)c1cncc(S)c1 | NC(=O)c1[c]ncc(S)c1 + [H] | 442 |
| methoxy | COc1cncc(S)c1 | COc1[c]ncc(S)c1 + [H] | 445 |
| acetamido | CC(=O)Nc1cncc(S)c1 | CC(=O)Nc1[c]ncc(S)c1 + [H] | 446 |
| tert-butyl | CC(C)(C)c1cncc(S)c1 | CC(C)(C)c1[c]ncc(S)c1 + [H] | 446 |
| cyclopropyl | Sc1cncc(C2CC2)c1 | Sc1cn[c]c(C2CC2)c1 + [H] | 447 |
| hydroxy | Oc1cncc(S)c1 | Oc1[c]ncc(S)c1 + [H] | 447 |
| methylthio | CSc1cncc(S)c1 | CSc1[c]ncc(S)c1 + [H] | 448 |
| acetyl | CC(=O)c1cncc(S)c1 | CC(=O)c1[c]ncc(S)c1 + [H] | 448 |
| amino | Nc1cncc(S)c1 | Nc1[c]ncc(S)c1 + [H] | 448 |
| vinyl | C=Cc1cncc(S)c1 | C=Cc1[c]ncc(S)c1 + [H] | 448 |
| isopropyl | CC(C)c1cncc(S)c1 | CC(C)c1[c]ncc(S)c1 + [H] | 448 |
| phenyl | Sc1cncc(-c2ccccc2)c1 | Sc1cn[c]c(-c2ccccc2)c1 + [H] | 449 |
| aminomethyl | NCc1cncc(S)c1 | NCc1[c]ncc(S)c1 + [H] | 450 |
| methyl | Cc1cncc(S)c1 | Cc1[c]ncc(S)c1 + [H] | 450 |
| ethyl | CCc1cncc(S)c1 | CCc1[c]ncc(S)c1 + [H] | 450 |
| hydroxymethyl | OCc1cncc(S)c1 | OCc1[c]ncc(S)c1 + [H] | 451 |
| mercapto | Sc1cncc(S)c1 | Sc1[c]ncc(S)c1 + [H] | 451 |
| benzyl | Sc1cncc(Cc2ccccc2)c1 | Sc1cn[c]c(Cc2ccccc2)c1 + [H] | 452 |
| H | Sc1cccnc1 | Sc1cc[c]nc1 + [H] | 452 |
| formyl | O=Cc1cncc(S)c1 | O=Cc1[c]ncc(S)c1 + [H] | 453 |
| acetoxy | CC(=O)Oc1cncc(S)c1 | CC(=O)Oc1[c]ncc(S)c1 + [H] | 454 |
| trifluoromethyl | FC(F)(F)c1cncc(S)c1 | FC(F)(F)c1[c]ncc(S)c1 + [H] | 456 |
| fluoro | Fc1cncc(S)c1 | Fc1[c]ncc(S)c1 + [H] | 456 |
| methoxycarbonyl | COC(=O)c1cncc(S)c1 | COC(=O)c1[c]ncc(S)c1 + [H] | 456 |
| ethynyl | C#Cc1cncc(S)c1 | C#Cc1[c]ncc(S)c1 + [H] | 456 |
| carboxy | O=C(O)c1cncc(S)c1 | O=C(O)c1[c]ncc(S)c1 + [H] | 457 |
| methylsulfonyl | CS(=O)(=O)c1cncc(S)c1 | CS(=O)(=O)c1[c]ncc(S)c1 + [H] | 457 |
| bromo | Sc1cncc(Br)c1 | Sc1cn[c]c(Br)c1 + [H] | 457 |
| chloro | Sc1cncc(Cl)c1 | Sc1cn[c]c(Cl)c1 + [H] | 458 |
| cyano | N#Cc1cncc(S)c1 | N#Cc1[c]ncc(S)c1 + [H] | 458 |
| nitro | O=[N+]([O-])c1cncc(S)c1 | O=[N+]([O-])c1[c]ncc(S)c1 + [H] | 461 |

Exchange of chlorine for hydroxyl with O

| substituent | molecule | product | reaction enthalpy (kJ/mol) |
| --- | --- | --- | --- |
| phenoxy | O=CC(Cl)COc1ccccc1 | O=CC(O)COc1ccccc1 + Cl | 3 |
| propynyl | CC#CCC(Cl)C=O | CC#CCC(O)C=O + Cl | 3 |
| 2-hydroxyethyl | O=CC(Cl)CCCO | O=CC(O)CCCO + Cl | 5 |
| 4-chlorophenyl | O=CC(Cl)Cc1ccc(Cl)cc1 | O=CC(O)Cc1ccc(Cl)cc1 + Cl | 6 |
| 4-cyanophenyl | N#Cc1ccc(CC(Cl)C=O)cc1 | N#Cc1ccc(CC(O)C=O)cc1 + Cl | 6 |
| methoxycarbonyl | COC(=O)CC(Cl)C=O | COC(=O)CC(O)C=O + Cl | 6 |
| 4-methoxyphenyl | COc1ccc(CC(Cl)C=O)cc1 | COc1ccc(CC(O)C=O)cc1 + Cl | 7 |
| H | CC(Cl)C=O | CC(O)C=O + Cl | 8 |